Conformers, calculated (gas phase, atoms numbered as in the SMILES, hydrogens last, machine-learned potential, ±0.004 eV)

**CC(=O)N[C@H]1CCCC[C@H]1Cc1ccccc1**

| conformer | shape | relative energy (eV) |
| --- | --- | --- |
| 1 | C1-C2-N4-C5 174°; C2-N4-C5-C6 158°; C9-C10-C11-C12 -171°; C10-C11-C12-C13 -121°; N4 on C5 equatorial; C11 on C10 axial | 0.000 |
| 2 | C1-C2-N4-C5 179°; C2-N4-C5-C6 160°; C9-C10-C11-C12 -63°; C10-C11-C12-C13 -69°; N4 on C5 equatorial; C11 on C10 axial | 0.022 |
| 3 | C1-C2-N4-C5 -174°; C2-N4-C5-C6 84°; C9-C10-C11-C12 -60°; C10-C11-C12-C13 -70°; N4 on C5 equatorial; C11 on C10 axial | 0.065 |
| 4 | C1-C2-N4-C5 -9°; C2-N4-C5-C6 150°; C9-C10-C11-C12 -62°; C10-C11-C12-C13 -73°; N4 on C5 equatorial; C11 on C10 axial | 0.134 |

**CC(=O)N[C@H]1CCCC[C@H]1N(C)C**

| conformer | shape | relative energy (eV) |
| --- | --- | --- |
| 1 | C1-C2-N4-C5 171°; C2-N4-C5-C6 75°; C9-C10-N11-C12 -56°; N4 on C5 axial; N11 on C10 equatorial | 0.000 |
| 2 | C1-C2-N4-C5 -178°; C2-N4-C5-C6 89°; C9-C10-N11-C12 -175°; N4 on C5 axial; N11 on C10 equatorial | 0.158 |
| 3 | C1-C2-N4-C5 -179°; C2-N4-C5-C6 157°; C9-C10-N11-C12 -55°; N4 on C5 equatorial; N11 on C10 axial | 0.204 |
| 4 | C1-C2-N4-C5 -9°; C2-N4-C5-C6 140°; C9-C10-N11-C12 37°; N4 on C5 axial; N11 on C10 equatorial | 0.211 |
| 5 | C1-C2-N4-C5 172°; C2-N4-C5-C6 72°; C9-C10-N11-C12 -52° | 0.245 |

**CC(=O)N[C@H]1CCCC[C@@H]1N(C)C**

| conformer | shape | relative energy (eV) |
| --- | --- | --- |
| 1 | C1-C2-N4-C5 170°; C2-N4-C5-C6 74°; C9-C10-N11-C12 69°; N4 on C5 equatorial; N11 on C10 equatorial | 0.000 |
| 2 | C1-C2-N4-C5 -166°; C2-N4-C5-C6 -71°; C9-C10-N11-C12 78°; N4 on C5 equatorial; N11 on C10 equatorial | 0.144 |
| 3 | C1-C2-N4-C5 -177°; C2-N4-C5-C6 91°; C9-C10-N11-C12 148°; N4 on C5 equatorial; N11 on C10 equatorial | 0.144 |
| 4 | C1-C2-N4-C5 -12°; C2-N4-C5-C6 90°; C9-C10-N11-C12 -62°; N4 on C5 equatorial; N11 on C10 equatorial | 0.201 |
| 5 | C1-C2-N4-C5 -19°; C2-N4-C5-C6 148°; C9-C10-N11-C12 84°; N4 on C5 equatorial; N11 on C10 equatorial | 0.223 |

**CC(=O)N[C@H]1CCCC[C@H]1OC(C)=O**

| conformer | shape | relative energy (eV) |
| --- | --- | --- |
| 1 | C1-C2-N4-C5 179°; C2-N4-C5-C6 146°; C9-C10-O11-C12 -158°; C10-O11-C12-C13 -171°; N4 on C5 axial; O11 on C10 equatorial | 0.000 |
| 2 | C1-C2-N4-C5 170°; C2-N4-C5-C6 76°; C9-C10-O11-C12 -83°; C10-O11-C12-C13 180°; N4 on C5 axial; O11 on C10 equatorial | 0.061 |
| 3 | C1-C2-N4-C5 169°; C2-N4-C5-C6 78°; C9-C10-O11-C12 -154°; C10-O11-C12-C13 -179°; N4 on C5 axial; O11 on C10 equatorial | 0.073 |
| 4 | C1-C2-N4-C5 175°; C2-N4-C5-C6 77°; C9-C10-O11-C12 49°; C10-O11-C12-C13 -174°; N4 on C5 axial; O11 on C10 equatorial; hydrogen bond N4-H···O14 1.97 Å | 0.115 |
| 5 | C1-C2-N4-C5 -177°; C2-N4-C5-C6 83°; C9-C10-O11-C12 -76°; C10-O11-C12-C13 180° | 0.270 |

**CC(=O)N[C@H]1CCCC[C@@H]1OC(C)=O**

| conformer | shape | relative energy (eV) |
| --- | --- | --- |
| 1 | C1-C2-N4-C5 179°; C2-N4-C5-C6 81°; C9-C10-O11-C12 145°; C10-O11-C12-C13 -176°; N4 on C5 equatorial; O11 on C10 equatorial; hydrogen bond N4-H···O14 2.12 Å | 0.000 |
| 2 | C1-C2-N4-C5 -175°; C2-N4-C5-C6 -64°; C9-C10-O11-C12 81°; C10-O11-C12-C13 -180°; N4 on C5 equatorial; O11 on C10 equatorial | 0.154 |
| 3 | C1-C2-N4-C5 -18°; C2-N4-C5-C6 148°; C9-C10-O11-C12 89°; C10-O11-C12-C13 177°; N4 on C5 equatorial; O11 on C10 equatorial | 0.166 |
| 4 | C1-C2-N4-C5 173°; C2-N4-C5-C6 78°; C9-C10-O11-C12 -65°; C10-O11-C12-C13 -179°; N4 on C5 equatorial; O11 on C10 equatorial | 0.224 |

**CC(=O)O[C@H]1CCCC[C@@H]1Br**

| conformer | shape | relative energy (eV) |
| --- | --- | --- |
| 1 | C1-C2-O4-C5 178°; C2-O4-C5-C6 87°; O4 on C5 equatorial; Br11 on C10 equatorial | 0.000 |
| 2 | C1-C2-O4-C5 -180°; C2-O4-C5-C6 157°; O4 on C5 axial; Br11 on C10 axial | 0.023 |
| 3 | C1-C2-O4-C5 -177°; C2-O4-C5-C6 -69°; O4 on C5 equatorial; Br11 on C10 equatorial | 0.082 |
| 4 | C1-C2-O4-C5 179°; C2-O4-C5-C6 84° | 0.257 |
| 5 | C1-C2-O4-C5 -180°; C2-O4-C5-C6 80° | 0.291 |